Geometry, computed (gas phase, Å, at the energy minimum):

CC(=O)/C(C)=C\C(F)(F)F, C6H7F3O

Rotational constants (GHz): 2.019, 0.952, 0.826

17
CC(=O)/C(C)=C\C(F)(F)F C6H7F3O
C -1.1459 -1.5753 0.6347
H 0.0601 2.0487 1.8441
C 0.8960 0.5534 -0.8329
C 0.2459 0.5719 0.3306
H -2.1700 -1.9016 0.7867
H -0.7350 -2.0161 -0.2708
H 1.7310 1.7817 1.3019
H 0.9272 0.6104 2.3592
O -2.0504 0.6281 0.8203
F 0.9876 -1.3070 -2.2657
H -0.5258 -1.9111 1.4679
H 1.8484 1.0550 -0.9388
C 0.4180 -0.1031 -2.0835
F -0.9053 -0.2950 -2.1039
F 0.7315 0.6359 -3.1523
C 0.7834 1.2991 1.5257
C -1.0967 -0.0750 0.5767

CC(=O)/C(C)=C/C(F)F, C6H8F2O

Rotational constants (GHz): 2.909, 0.831, 0.737

17
CC(=O)/C(C)=C/C(F)F C6H8F2O
C 0.0876 0.0492 2.2893
C 0.0024 1.6212 -1.8082
H 0.7990 -2.3377 -0.5880
H -0.0163 1.8026 -2.8776
H 0.1177 -1.0174 2.4881
C 0.0413 0.4297 0.8519
H -0.1294 -2.2761 0.9169
C -0.0543 0.1318 -1.5810
H 0.9106 2.0447 -1.3819
F -0.9972 0.5664 2.9300
C -0.0774 -1.9104 -0.1035
F 1.1844 0.6138 2.8656
H 0.0686 1.4995 0.6923
H -0.8476 2.1163 -1.3400
C -0.0267 -0.4159 -0.1844
H -0.9419 -2.2768 -0.6536
O -0.1208 -0.6410 -2.5158

CC(=O)/C(C)=C\C(F)F, C6H8F2O

Rotational constants (GHz): 2.589, 0.977, 0.841

17
CC(=O)/C(C)=C\C(F)F C6H8F2O
H 0.7896 0.4401 2.1897
C -0.7561 -1.0133 -1.9071
C -1.0345 -1.1322 1.0400
O -0.1975 1.2701 -1.5597
H 1.6883 1.7930 -0.4397
C -0.1938 -0.0602 0.4073
F 2.8575 1.4370 1.1393
C 1.6148 1.7001 0.6366
H -1.7448 -1.3709 -1.6198
H -0.0573 -1.8355 -1.7511
F 1.2409 2.9041 1.1480
H -0.7641 -0.7221 -2.9520
C 0.6856 0.6434 1.1301
H -0.8034 -2.1136 0.6260
C -0.3647 0.1737 -1.0658
H -2.0950 -0.9477 0.8651
H -0.8655 -1.1658 2.1131